**Geometry and vibrations (computed, isolated molecules, Å, at the energy minimum)**

C[C@](CN)(C(=O)c1ccnc(C(=O)O)n1)S(=O)(=O)N(/C=N/O)CN, C11H16N6O6S

40
C[C@](CN)(C(=O)c1ccnc(C(=O)O)n1)S(=O)(=O)N(/C=N/O)CN C11H16N6O6S
O 1.50 -1.21 -3.21
O 3.31 0.17 2.08
H 0.16 -2.64 2.33
O 3.41 -0.53 -2.23
N 0.29 1.53 0.93
O -1.27 0.84 2.71
H -3.20 -0.93 -1.90
O -2.25 -2.08 1.27
C -2.09 0.12 0.34
C 1.27 0.85 1.64
C 0.72 2.50 -0.09
C 0.62 -2.32 1.41
H -0.16 3.08 -0.35
H -2.50 1.39 -1.33
H 4.12 0.10 1.57
C 1.70 -1.53 -0.88
H -1.60 -1.27 -2.12
H -3.73 -0.03 1.77
N 1.26 1.86 -1.26
H -4.11 -0.57 0.14
H 1.44 3.15 0.42
S -1.29 1.37 1.38
H 2.23 1.63 -1.13
C -0.11 -1.62 0.45
H 1.96 -0.84 -3.98
C -1.90 0.49 -1.16
H -3.97 1.17 0.48
C -3.57 0.18 0.71
H -0.86 0.73 -1.36
O -1.92 2.61 1.07
C 2.32 -1.03 -2.16
N 2.51 -2.15 -0.03
N 2.47 0.86 1.19
N -2.29 -0.54 -2.10
H 0.98 0.35 2.55
C 1.95 -2.56 1.10
N 0.41 -1.25 -0.71
H 1.18 2.47 -2.06
H 2.59 -3.08 1.80
C -1.55 -1.26 0.72

Frequencies (harmonic, cm-1): 29, 44, 54, 65, 82, 83, 103, 119, 126, 147, 147, 156, 161, 178, 205, 212, 228, 248, 265, 278, 288, 297, 315, 328, 332, 345, 347, 353, 369, 370, 373, 403, 414, 434, 471, 521, 536, 560, 570, 586, 621, 643, 663, 691, 718, 769, 783, 819, 828, 845, 851, 879, 894, 904, 927, 941, 968, 1000, 1008, 1012, 1023, 1080, 1099, 1106, 1109, 1115, 1147, 1164, 1180, 1190, 1220, 1262, 1266, 1279, 1293, 1318, 1322, 1370, 1380, 1384, 1400, 1414, 1434, 1436, 1449, 1462, 1485, 1492, 1499, 1504, 1516, 1600, 1617, 1648, 1649, 1693, 1750, 1823, 3044, 3058, 3061, 3137, 3140, 3156, 3162, 3194, 3198, 3223, 3512, 3515, 3609, 3613, 3769, 3831
Zero-point energy: 797.4 kJ/mol
Entropy at 298.15 K (vibrations below 60 cm^-1 counted as 60): 674.7 J/(mol K)
Rotational constants (GHz): 0.332, 0.220, 0.206

C[C@](CN)(C(=O)c1ccnc(C(=O)O)n1)S(=O)(=O)N(/C=N\O)CN, C11H16N6O6S

40
C[C@](CN)(C(=O)c1ccnc(C(=O)O)n1)S(=O)(=O)N(/C=N\O)CN C11H16N6O6S
O 1.21 0.70 -2.75
H -2.61 0.15 -2.62
H 0.69 3.63 -0.31
C -0.85 1.48 0.36
H -0.40 0.08 -4.51
H -1.16 0.48 0.62
H -0.50 1.82 2.35
C 1.69 1.30 0.71
C -1.28 -1.49 -1.09
O 2.59 2.11 0.78
H 3.80 0.40 2.14
H -1.60 -1.05 -4.39
C 0.76 2.82 -1.03
O -2.63 -2.21 -2.74
S 0.73 0.12 -1.53
N 1.76 -1.96 3.41
N -2.17 -2.35 -1.41
N 0.60 -0.56 1.88
C 0.55 1.49 -0.31
H -1.39 -3.66 3.95
H 3.76 -1.57 3.72
H 1.74 2.87 -1.50
O -0.53 -3.22 3.93
H -1.55 1.88 -0.37
H -1.33 1.35 -2.78
C -1.58 0.30 -2.90
N -0.77 -0.44 -1.87
O -1.57 -2.17 2.23
C 0.69 -1.57 2.74
N -0.94 2.28 1.57
C 2.90 -0.17 2.32
H -0.88 -1.61 -0.10
H 0.00 2.95 -1.79
C 1.71 0.14 1.67
C -0.60 -2.34 2.92
H -0.55 3.20 1.47
H -3.25 -2.93 -2.81
N -1.37 -0.07 -4.25
O 1.45 -0.93 -0.89
C 2.87 -1.25 3.19

Frequencies (harmonic, cm-1): 24, 28, 34, 45, 56, 63, 79, 105, 113, 123, 146, 154, 174, 189, 198, 215, 234, 254, 269, 285, 296, 303, 314, 330, 346, 353, 374, 389, 405, 409, 431, 446, 453, 471, 504, 530, 547, 566, 588, 601, 622, 654, 668, 700, 705, 756, 773, 813, 829, 835, 850, 873, 874, 887, 900, 901, 932, 941, 1011, 1017, 1018, 1039, 1093, 1110, 1110, 1144, 1164, 1173, 1181, 1183, 1206, 1225, 1256, 1274, 1312, 1318, 1369, 1372, 1383, 1394, 1404, 1410, 1417, 1424, 1431, 1460, 1480, 1482, 1488, 1495, 1500, 1602, 1618, 1654, 1668, 1712, 1746, 1812, 3057, 3059, 3101, 3133, 3167, 3173, 3176, 3191, 3212, 3234, 3523, 3528, 3618, 3618, 3768, 3847
Zero-point energy: 798.6 kJ/mol
Entropy at 298.15 K (vibrations below 60 cm^-1 counted as 60): 680.4 J/(mol K)
Rotational constants (GHz): 0.313, 0.200, 0.149

N#Cc1ccc([C@H]2C[N@]2Oc2ccccc2)cc1, C15H12N2O

30
N#Cc1ccc([C@H]2C[N@]2Oc2ccccc2)cc1 C15H12N2O
C 1.10 -0.02 2.10
C -0.79 -1.71 -3.98
N 1.24 1.18 -0.54
H -0.60 -2.85 -2.17
H 2.05 0.03 1.59
C -0.44 -1.89 -2.65
C -0.41 -1.70 5.06
C -1.23 0.58 2.24
H 2.05 2.50 0.93
O 0.83 1.48 -1.88
C -0.00 0.68 1.59
C 0.13 1.52 0.39
H -0.79 1.80 -0.11
C -1.37 -0.20 3.38
N -0.52 -2.34 6.02
C 0.96 -0.81 3.24
C 0.11 -0.85 -1.90
H 0.38 -1.00 -0.87
C 1.27 2.45 0.18
H -2.33 -0.27 3.88
C -0.27 -0.89 3.88
C 0.31 0.38 -2.52
H 0.15 1.54 -4.30
H -0.83 -0.32 -5.62
H 1.10 3.33 -0.41
H -2.09 1.11 1.85
C -0.02 0.58 -3.86
H -1.21 -2.52 -4.55
C -0.57 -0.47 -4.58
H 1.81 -1.35 3.63

Frequencies (harmonic, cm-1): 23, 34, 40, 58, 101, 122, 174, 203, 214, 269, 316, 372, 404, 407, 418, 441, 493, 509, 522, 552, 567, 612, 621, 653, 702, 703, 734, 763, 800, 817, 833, 836, 856, 875, 895, 904, 966, 976, 980, 992, 998, 1015, 1022, 1040, 1046, 1092, 1103, 1125, 1132, 1163, 1170, 1188, 1198, 1214, 1225, 1246, 1256, 1315, 1333, 1338, 1353, 1405, 1448, 1487, 1492, 1526, 1552, 1611, 1641, 1648, 1663, 2280, 3140, 3181, 3185, 3186, 3193, 3194, 3205, 3211, 3211, 3213, 3228, 3245
Zero-point energy: 612.9 kJ/mol
Entropy at 298.15 K (vibrations below 60 cm^-1 counted as 60): 512.9 J/(mol K)
Rotational constants (GHz): 0.894, 0.201, 0.176

N#Cc1ccc([C@H]2C[N@@]2Oc2ccccc2)cc1, C15H12N2O

30
N#Cc1ccc([C@H]2C[N@@]2Oc2ccccc2)cc1 C15H12N2O
N -1.16 2.18 -0.77
C -1.53 0.55 0.85
C -0.74 1.28 1.73
H 2.45 1.33 -0.28
C -2.10 -0.66 1.23
N 3.15 -4.24 -0.80
C -1.07 2.22 -2.22
C 0.80 -1.82 -1.76
C 0.78 0.56 -1.38
C 2.62 -0.78 -0.55
H -1.19 3.20 -2.66
C -1.08 -0.45 3.40
C 2.01 -1.92 -1.08
H -2.72 -1.20 0.52
C -0.52 0.76 3.01
H -1.57 1.41 -2.74
O -1.81 0.95 -0.44
H -2.32 -2.09 2.79
C 1.99 0.45 -0.70
C 0.16 1.90 -1.45
C 2.64 -3.20 -0.92
H 0.10 1.32 3.70
H 3.55 -0.86 -0.02
C 0.19 -0.59 -1.91
H 0.34 -2.71 -2.17
H -0.90 -0.84 4.39
H -0.75 -0.53 -2.44
H -0.31 2.22 1.43
H 0.84 2.72 -1.27
C -1.87 -1.15 2.50

Frequencies (harmonic, cm-1): 16, 30, 44, 63, 110, 137, 157, 217, 240, 288, 338, 364, 386, 407, 417, 446, 489, 512, 543, 551, 594, 620, 627, 653, 684, 702, 728, 755, 763, 806, 826, 834, 846, 856, 890, 903, 971, 978, 981, 985, 997, 1014, 1016, 1040, 1044, 1088, 1100, 1128, 1139, 1170, 1171, 1186, 1199, 1209, 1228, 1254, 1263, 1321, 1334, 1343, 1351, 1410, 1450, 1492, 1498, 1526, 1554, 1611, 1642, 1648, 1662, 2280, 3149, 3167, 3184, 3185, 3192, 3203, 3204, 3212, 3212, 3222, 3234, 3247
Zero-point energy: 613.3 kJ/mol
Entropy at 298.15 K (vibrations below 60 cm^-1 counted as 60): 507.6 J/(mol K)
Rotational constants (GHz): 0.559, 0.354, 0.262

CO[C@H]1C[C@@H](OC)C(=O)O1, C6H10O4

20
CO[C@H]1C[C@@H](OC)C(=O)O1 C6H10O4
C -0.25 -0.90 -0.90
O 0.93 -0.25 -1.00
H 3.58 1.47 -0.15
H -0.07 0.81 1.94
H 2.85 1.27 -1.76
O -0.69 -1.58 -1.78
O -2.25 -0.48 0.47
H -2.72 -2.24 -0.54
H 3.07 2.90 -1.08
C -2.94 -1.72 0.39
H -0.75 1.51 0.45
H -3.99 -1.49 0.45
H -0.56 -1.44 1.14
C -0.18 0.68 0.87
H 1.94 0.12 0.74
C -0.86 -0.62 0.48
C 2.84 1.86 -0.85
O 1.54 1.85 -0.26
C 1.15 0.60 0.15
H -2.66 -2.36 1.24

Frequencies (harmonic, cm-1): 52, 99, 114, 121, 179, 191, 254, 274, 313, 355, 466, 510, 554, 619, 661, 738, 818, 922, 982, 1026, 1047, 1066, 1120, 1166, 1187, 1188, 1192, 1196, 1202, 1254, 1265, 1304, 1330, 1381, 1406, 1431, 1481, 1486, 1497, 1500, 1501, 1521, 1527, 1854, 2975, 3012, 3018, 3025, 3089, 3107, 3108, 3157, 3158, 3164
Zero-point energy: 431.6 kJ/mol
Entropy at 298.15 K (vibrations below 60 cm^-1 counted as 60): 415.0 J/(mol K)
Rotational constants (GHz): 3.172, 0.803, 0.675

C1=C(c2ccccc2)[C@H](Oc2ccccc2)CC1, C17H16O

34
C1=C(c2ccccc2)[C@H](Oc2ccccc2)CC1 C17H16O
H 2.87 -2.78 -3.99
C 0.71 0.31 0.64
H 3.41 2.23 0.90
H -4.84 1.78 0.86
H 0.50 -0.62 1.18
C -3.87 1.05 2.63
C 2.10 -2.48 -3.30
C -1.58 0.89 1.04
C -2.79 1.35 0.50
C -0.11 -2.77 -2.39
C 1.49 1.32 1.47
H -0.60 0.16 2.82
H -2.81 1.63 -0.54
C -2.67 0.59 3.16
H -4.75 1.11 3.25
H 0.70 -3.97 -3.98
H 3.28 -0.94 -2.41
C 0.88 -3.15 -3.29
C 0.12 -1.72 -1.51
H -2.61 0.30 4.20
O -0.54 0.84 0.17
C 2.32 -1.43 -2.41
C 1.33 -1.03 -1.51
C 1.57 0.08 -0.58
C -3.92 1.43 1.29
C -1.52 0.51 2.37
H -1.06 -3.28 -2.38
H 0.83 2.01 1.99
C 2.50 1.04 -0.67
H 3.20 1.15 -1.49
H 2.02 2.98 0.13
C 2.43 2.02 0.47
H -0.67 -1.41 -0.83
H 2.09 0.79 2.21

Frequencies (harmonic, cm-1): 25, 32, 51, 89, 102, 133, 155, 222, 228, 252, 309, 362, 386, 408, 420, 488, 496, 520, 572, 621, 625, 651, 674, 702, 704, 715, 764, 767, 808, 830, 836, 856, 870, 898, 900, 930, 935, 966, 978, 988, 996, 1004, 1009, 1015, 1019, 1031, 1046, 1055, 1076, 1087, 1104, 1105, 1170, 1173, 1189, 1193, 1205, 1229, 1269, 1278, 1286, 1322, 1327, 1333, 1343, 1356, 1360, 1371, 1396, 1479, 1482, 1491, 1500, 1530, 1535, 1623, 1634, 1650, 1652, 1681, 3040, 3043, 3062, 3084, 3121, 3178, 3183, 3185, 3190, 3193, 3197, 3203, 3204, 3210, 3211, 3219
Zero-point energy: 744.1 kJ/mol
Entropy at 298.15 K (vibrations below 60 cm^-1 counted as 60): 507.2 J/(mol K)
Rotational constants (GHz): 0.725, 0.257, 0.205